**Electron affinities of radicals (computed, isolated molecules, 298.15 K, from a machine-learned potential, ±0.5 kcal/mol)**

radical: anion; electron affinity (kcal/mol)
- C=CC=C(C([NH])=O)C(=O)c1ccc([N+](=O)[O-])cc1: C=CC=C(C([NH-])=O)C(=O)c1ccc([N+](=O)[O-])cc1; 86.0
- C=CC=C(C=C)C(=O)[C]1CC1: C=CC=C(C=C)C(=O)[C-]1CC1; 47.0
- C=CC=C(C=O)B([O])O: C=CC=C(C=O)B([O-])O; 78.7
- [CH2]C(=O)C(C=O)=CC=C: C=CC=C(C=O)C([CH2-])=O; 55.1